# Reaction thermochemistry, computed (gas phase, 298.15 K, from a machine-learned potential, ±0.6 kcal/mol)

| reaction | type | heat of reaction (kcal/mol) | ΔG (kcal/mol) |
| --- | --- | --- | --- |
| CCOC(=O)NCCN + water (O) = ethanol (CCO) + NCCNC(=O)O | hydrolysis of the C(=O)-O bond | 3.8 | 2.6 |
| CCOC(=O)NCCN + methane (C) = CCNC(=O)OCC + methylamine (CN) | exchange of groups with methane | 5.8 | 3.8 |
| CCOC(=O)NCCN + chlorine (ClCl) = NCCNC(=O)OCCCl + hydrogen chloride (Cl) | chlorination of a saturated carbon | -27.6 | -26.8 |
| CCOC(=O)NCCN + chlorine (ClCl) = CCOC(=O)NC(Cl)CN + hydrogen chloride (Cl) | chlorination of a saturated carbon | -33.8 | -32.7 |
| CCOC(=O)NCCO + methane (C) = ethane (CC) + COC(=O)NCCO | exchange of groups with methane | 5.7 | 4.6 |
| CCOC(=O)NCCO = CCOC(=O)NCC=O + hydrogen ([H][H]) | loss of hydrogen from the alcohol | 18.4 | 9.2 |
| CCOC(=O)NCCO = C=CNC(=O)OCC + water (O) | loss of water | 6.4 | -5.1 |
| CCOC(=O)NCCO + water (O) = ethanol (CCO) + O=C(O)NCCO | hydrolysis of the C(=O)-O bond | 4.3 | 2.9 |
| CCOC(=O)NCCl + water (O) = CCOC(=O)NCO + hydrogen chloride (Cl) | exchange of chlorine for hydroxyl | 1.3 | 2.0 |
| CCOC(=O)NCCl + chlorine (ClCl) = O=C(NCCl)OCCCl + hydrogen chloride (Cl) | chlorination of a saturated carbon | -25.8 | -25.1 |
| CCOC(=O)NCCl + methane (C) = ethane (CC) + COC(=O)NCCl | exchange of groups with methane | 5.7 | 4.6 |
| CCOC(=O)NCCl + water (O) = ethanol (CCO) + O=C(O)NCCl | hydrolysis of the C(=O)-O bond | 4.7 | 3.2 |